## Dog cut from lithium fluoride, Li21F21, heated, 1.5 ps at each temperature, computed

temperature (K)  bonds left from before heating  pieces  outcome
300              86%                             1       bends but holds
700              79%                             1       rearranges
1100             67%                             1       loses its order
1600             39%                             1       loses its order
2200             18%                             1       loses its order

Relaxed (Å):
Li -6.27 -0.85 0.93
Li -6.79 0.05 -5.50
F -6.46 0.05 -3.82
Li -5.49 0.12 -2.32
F -5.70 0.01 -0.35
F -6.10 1.52 -6.07
Li -5.73 1.79 -4.11
F -5.43 2.04 -2.31
Li -5.27 2.08 -0.57
F -3.70 -0.02 -2.27
Li -3.67 0.16 -0.42
Li -4.47 2.11 -6.21
F -4.00 2.17 -4.58
Li -3.49 1.86 -2.88
F -3.78 1.86 0.24
Li -1.82 0.04 -2.03
F -1.96 -0.14 -0.14
F -1.95 2.00 -2.02
Li -1.96 1.89 -0.11
F -0.07 0.03 -2.09
Li -0.08 0.03 -0.14
Li -0.07 1.95 -1.88
F -0.18 1.94 0.05
Li 1.79 0.13 -1.96
F 1.68 -0.04 -0.00
F 1.68 2.11 -1.93
Li 1.73 1.88 -0.03
F 3.54 0.15 -1.98
Li 3.57 0.07 -0.10
Li 3.56 2.02 -1.86
F 3.50 1.99 0.13
F 6.69 -1.37 -5.45
Li 6.20 -1.75 -3.82
F 5.35 -2.38 -2.44
Li 6.74 0.32 -5.01
F 6.37 0.06 -3.14
Li 5.30 -0.73 -1.82
F 5.36 0.00 -0.05
F 6.58 2.06 -4.94
Li 6.18 1.85 -3.26
F 5.28 2.55 -1.87
Li 5.31 1.75 -0.27

* * *

## Dog cut from lithium fluoride, Li23F23

Root-mean-square spreads of the atoms along three axes (Å): as cut 4.3 × 2.4 × 1.3, relaxed 3.2 × 1.7 × 1.4

Energy released: 25.0 eV, ±2%

As cut (Å):
Li (-7.85, 0.02, -0.01); Li (-5.89, -0.04, -1.95); F (-5.88, 0.03, 0.00); Li (-3.95, -1.93, -5.91); F (-3.93, -1.98, -3.93); Li (-3.90, -1.93, -1.98); F (-3.91, -1.95, -0.00); F (-3.94, 0.01, -5.89); Li (-3.88, 0.02, -3.90); F (-3.92, 0.02, -1.99); Li (-3.91, -0.01, -0.02); Li (-3.93, 1.98, -5.86); F (-3.90, 1.96, -3.86); Li (-3.91, 1.94, -1.96); F (-2.01, -1.91, -1.92); Li (-2.00, -1.98, -0.01); Li (-1.90, -0.01, -1.99); F (-1.98, -0.02, 0.03); Li (0.03, -1.97, -1.97); F (-0.00, -1.97, -0.01); F (-0.01, -0.01, -1.97); Li (0.01, -0.02, 0.01); F (1.96, -1.98, -1.95); Li (1.97, -1.96, -0.02); Li (2.00, 0.01, -1.95); F (2.00, 0.04, -0.03); Li (3.92, -1.96, -5.91); F (3.90, -1.95, -3.91); Li (3.94, -1.97, -1.94); F (3.93, -1.95, 0.01); F (3.96, 0.01, -5.91); Li (3.89, -0.02, -3.92); F (3.89, -0.02, -1.95); Li (3.88, 0.01, -0.01); F (3.92, 0.02, 1.96); Li (3.91, 1.95, -5.91); F (3.93, 1.96, -3.95); Li (3.94, 1.97, -1.94); F (3.92, 1.93, 0.02); F (5.86, -1.94, 1.97); Li (5.86, -1.95, 3.92); F (5.87, 0.02, -0.03); Li (5.84, -0.01, 1.94); F (5.89, -0.02, 3.92); F (7.85, -0.00, 1.97); Li (7.85, -0.02, 3.92)

Relaxed (Å):
Li -1.30 0.68 0.55
Li -4.43 -0.05 0.06
F -3.06 0.61 0.98
Li -2.22 -3.40 -2.54
F -3.88 -2.83 -2.85
Li -4.12 -2.51 -1.02
F -4.29 -1.74 0.72
F -0.91 -2.50 -3.21
Li -3.50 -1.09 -3.23
F -3.87 -0.58 -1.53
Li -2.95 -1.06 1.73
Li -0.80 -1.17 -4.38
F -2.19 -0.09 -3.96
Li -1.37 0.98 -2.73
F -2.27 -3.01 -0.76
Li -0.74 -2.80 0.19
Li -2.30 -1.14 -0.66
F -1.27 -1.30 1.10
Li 0.29 -1.42 -2.21
F 0.74 -2.27 -0.60
F -1.08 -0.08 -1.28
Li 0.81 -0.56 0.32
F 0.82 -0.61 -3.90
Li 2.50 -1.69 -0.93
Li 1.27 0.91 -3.05
F 1.63 0.09 -1.37
Li 4.92 -1.55 -3.05
F 4.54 -0.64 -4.51
Li 2.82 -0.70 -3.94
F 3.24 -1.90 -2.51
F 5.73 -0.23 -2.17
Li 4.89 0.87 -3.43
F 2.90 1.24 -3.62
Li 0.86 1.95 -0.91
F 0.38 1.22 0.69
Li 4.59 2.39 -0.78
F 4.96 2.57 -2.48
Li 3.21 2.69 -2.69
F 0.03 2.09 -2.52
F 2.63 -0.82 0.79
Li 4.33 -0.65 1.32
F 2.69 2.53 -0.93
Li 2.82 0.83 -0.10
F 5.71 -1.49 0.77
F 4.63 0.96 0.30
Li 5.91 -0.28 -0.45

* * *

## Pretzel cut from copper, Cu68

Root-mean-square spreads of the atoms along three axes (Å): as cut 8.5 × 5.3 × 0.9, relaxed 3.5 × 2.7 × 1.6

Energy released: 57.8 eV, error not measured

* * *

## Ring cut from silicon, H68Si34, heated, 1.5 ps at each temperature

temperature (K),bonds left from before heating,pieces,outcome
300,100%,1,holds its shape
700,100%,1,holds its shape
1100,100%,1,bends but holds
1600,100%,1,bends but holds
2200,100%,1,folds up

* * *

## Tree cut from diamond, C30H38, heated, 1.5 ps at each temperature

temperature (K)	bonds left from before heating	pieces	outcome
300	100%	1	holds its shape
700	100%	1	holds its shape
1100	100%	1	holds its shape
1600	99%	1	holds its shape
2200	99%	1	holds its shape

* * *

## Wagon cut from copper chloride, Cu17Cl17

Root-mean-square spreads of the atoms along three axes (Å): as cut 4.1 × 3.3 × 1.4, relaxed 2.9 × 2.5 × 1.7

Energy released: 21.6 eV, ±2%

As cut (Å):
Cu -5.27 -0.01 0.01
Cu -5.32 2.69 -2.67
Cu -5.35 2.64 2.67
Cu -5.27 5.31 -0.02
Cl -4.00 -3.98 1.36
Cl -3.96 -1.33 -1.31
Cl -4.02 1.33 1.35
Cl -3.97 3.95 -1.34
Cu -2.64 -5.31 -2.69
Cu -2.65 -2.66 0.00
Cu -2.65 -0.04 -2.65
Cu -2.66 2.61 -0.01
Cu -2.67 5.32 -2.67
Cl -1.29 -3.97 -1.36
Cl -1.33 -1.32 1.33
Cl -1.35 1.29 -1.32
Cl -1.31 6.65 -1.35
Cu 0.01 0.00 0.02
Cl 1.32 1.32 1.34
Cu 2.62 -2.67 0.04
Cu 2.63 2.65 0.03
Cl 4.01 -4.01 -1.29
Cl 3.99 -1.31 1.34
Cl 3.96 1.30 -1.33
Cl 3.98 3.97 1.35
Cl 3.97 6.65 -1.30
Cu 5.32 -5.30 -0.02
Cu 5.27 -2.63 -2.62
Cu 5.32 0.05 -0.00
Cu 5.31 2.65 -2.64
Cu 5.29 5.35 0.00
Cl 6.66 -1.30 -1.34
Cl 6.61 1.30 1.31
Cl 6.59 3.98 -1.32

Relaxed (Å):
Cu (-3.92, -0.05, 0.56); Cu (-1.66, 1.28, -1.86); Cu (-1.40, 0.95, 0.63); Cu (-1.39, 3.18, -0.50); Cl (-5.09, -0.44, -1.16); Cl (-1.40, -0.45, -3.28); Cl (-2.69, 0.21, 2.29); Cl (-2.91, 3.26, -2.31); Cu (-3.11, -0.84, -1.93); Cu (-1.02, -1.69, 1.38); Cu (-0.46, -0.80, -1.08); Cu (0.52, 1.53, -0.71); Cu (-1.45, 4.77, -2.65); Cl (-1.81, -2.58, -0.44); Cl (0.47, -1.47, 2.98); Cl (1.77, -0.54, -0.45); Cl (1.85, 2.97, -1.86); Cu (1.12, 0.40, 1.53); Cl (1.54, 2.12, 2.83); Cu (1.53, -3.01, 1.92); Cu (0.15, 2.96, 1.41); Cl (2.58, -3.41, -3.01); Cl (2.62, -4.62, 1.07); Cl (4.79, 2.16, 0.16); Cl (-0.68, 4.92, 0.69); Cl (0.01, 6.29, -2.81); Cu (2.58, -3.92, -0.94); Cu (3.69, -1.56, -2.72); Cu (4.65, 0.35, -1.06); Cu (3.37, 3.72, -0.32); Cu (0.97, 5.02, -1.21); Cl (4.00, 0.50, -3.23); Cl (5.11, -1.77, -0.95); Cl (2.76, 5.75, -0.08)